Enthalpies of isomers, calculated (isolated molecules, 298.15 K, machine-learned potential, ±0.9 kJ/mol):

C8H14O2S2:

isomer	enthalpy above the lowest of these (kJ/mol)
C=C[C@H](OC/C=C/SC)[S@](C)=O	3
C=C[C@H](OC/C=C/SC)[S@@](C)=O	2
C=C[C@H](OC/C=C\SC)[S@@](C)=O	1
C=C[C@H](OC/C=C\SC)[S@](C)=O	0

C16H16ClN:

isomer	enthalpy above the lowest of these (kJ/mol)
CN(/C=C\c1ccccc1)Cc1ccc(Cl)cc1	15
CN(/C=C/c1ccccc1)Cc1ccc(Cl)cc1	0

C8H13NO:

isomer	enthalpy above the lowest of these (kJ/mol)
CC#CC/C(COC)=N/C	4
CC#CC/C(COC)=N\C	0

C6H10BFO2:

isomer	enthalpy above the lowest of these (kJ/mol)
OB(O)/C=C/[C@H]1C[C@H]1CF	8
OB(O)/C=C\[C@H]1C[C@H]1CF	8
OB(O)/C=C\[C@H]1C[C@@H]1CF	2
OB(O)/C=C/[C@H]1C[C@@H]1CF	0

C10H13NO:

isomer	enthalpy above the lowest of these (kJ/mol)
CC(C)[C@H]1O[C@H]1c1ccncc1	2
CC(C)[C@H]1O[C@@H]1c1ccncc1	0

C13H23ClFO2PS:

isomer	enthalpy above the lowest of these (kJ/mol)
CCO[C@H]1SC[C@H]2CC[C@](O)(F)C[C@@]2(P(C)C)[C@H]1Cl	30
CCO[C@H]1SC[C@H]2CC[C@](O)(F)C[C@]2(P(C)C)[C@H]1Cl	21
CCO[C@H]1SC[C@H]2CC[C@](O)(F)C[C@]2(P(C)C)[C@@H]1Cl	20
CCO[C@H]1SC[C@H]2CC[C@@](O)(F)C[C@@]2(P(C)C)[C@@H]1Cl	0